**Enthalpies of isomers of C7H17NOSi (calculated, gas phase, 298.15 K, machine-learned potential, ±0.009 eV)**

isomer: enthalpy above the lowest of these (eV)
C/N=C(\C[Si](C)(C)C)OC: 0.000
C/N=C(/C[Si](C)(C)C)OC: 0.201